## Conformers (calculated, gas phase, atoms numbered as in the SMILES, hydrogens last, machine-learned potential, ±0.004 eV)

### C=C(S)/C=C\c1ccc(Cl)cc1

| conformer | shape | ΔE (eV) |
| --- | --- | --- |
| 1 | C1-C2-S3-H15 -154°; C1-C2-C4-C5 60°; C4-C5-C6-C7 -148° | 0.000 |
| 2 | C1-C2-S3-H15 7°; C1-C2-C4-C5 60°; C4-C5-C6-C7 -147° | 0.024 |
| 3 | C1-C2-S3-H15 -179°; C1-C2-C4-C5 -143°; C4-C5-C6-C7 -146° | 0.026 |
| 4 | C1-C2-S3-H15 13°; C1-C2-C4-C5 167°; C4-C5-C6-C7 131° | 0.041 |

### O=C(Oc1nnno1)c1cccc(CCO)c1

| conformer | shape | ΔE (eV) |
| --- | --- | --- |
| 1 | O1-C2-O3-C4 -1°; C2-O3-C4-N5 106°; O1-C2-C9-C10 -179°; C12-C13-C14-C15 94°; C13-C14-C15-O16 -63° | 0.000 |
| 2 | O1-C2-O3-C4 -1°; C2-O3-C4-N5 107°; O1-C2-C9-C10 0°; C12-C13-C14-C15 91°; C13-C14-C15-O16 -63° | 0.003 |
| 3 | O1-C2-O3-C4 -1°; C2-O3-C4-N5 105°; O1-C2-C9-C10 0°; C12-C13-C14-C15 -82°; C13-C14-C15-O16 -64° | 0.010 |
| 4 | O1-C2-O3-C4 2°; C2-O3-C4-N5 -110°; O1-C2-C9-C10 179°; C12-C13-C14-C15 81°; C13-C14-C15-O16 -66° | 0.012 |
| 5 | O1-C2-O3-C4 -2°; C2-O3-C4-N5 108°; O1-C2-C9-C10 0°; C12-C13-C14-C15 98°; C13-C14-C15-O16 66° | 0.020 |

### C=CCC1=CCC[C@@H]1[S@@](C)=O

| conformer | shape | ΔE (eV) |
| --- | --- | --- |
| 1 | C1-C2-C3-C4 -107°; C2-C3-C4-C5 -106°; C7-C8-S9-C10 68° | 0.000 |
| 2 | C1-C2-C3-C4 -115°; C2-C3-C4-C5 -117°; C7-C8-S9-C10 -59° | 0.002 |
| 3 | C1-C2-C3-C4 118°; C2-C3-C4-C5 -10°; C7-C8-S9-C10 -57° | 0.015 |
| 4 | C1-C2-C3-C4 109°; C2-C3-C4-C5 -119°; C7-C8-S9-C10 64° | 0.015 |

### C=CCC1=CCC[C@@H]1[S@](C)=O

| conformer | shape | ΔE (eV) |
| --- | --- | --- |
| 1 | C1-C2-C3-C4 -106°; C2-C3-C4-C5 -118°; C7-C8-S9-C10 -67° | 0.000 |
| 2 | C1-C2-C3-C4 -117°; C2-C3-C4-C5 -120°; C7-C8-S9-C10 77° | 0.021 |
| 3 | C1-C2-C3-C4 15°; C2-C3-C4-C5 -108°; C7-C8-S9-C10 -64° | 0.036 |
| 4 | C1-C2-C3-C4 110°; C2-C3-C4-C5 -131°; C7-C8-S9-C10 -67° | 0.037 |
| 5 | C1-C2-C3-C4 19°; C2-C3-C4-C5 -113°; C7-C8-S9-C10 65° | 0.050 |

### CN(C)[C@@H](CCO)C(=O)O

| conformer | shape | ΔE (eV) |
| --- | --- | --- |
| 1 | C1-N2-C4-C5 -49°; N2-C4-C5-C6 -154°; C4-C5-C6-O7 63°; C5-C6-O7-H22 -171°; N2-C4-C8-O9 -154°; hydrogen bond O10-H···N2 1.92 Å | 0.000 |
| 2 | C1-N2-C4-C5 40°; N2-C4-C5-C6 72°; C4-C5-C6-O7 -66°; C5-C6-O7-H22 175°; N2-C4-C8-O9 157°; hydrogen bond O10-H···N2 1.93 Å | 0.082 |
| 3 | C1-N2-C4-C5 164°; N2-C4-C5-C6 62°; C4-C5-C6-O7 -175°; C5-C6-O7-H22 -68°; N2-C4-C8-O9 160°; hydrogen bond O10-H···N2 1.94 Å | 0.098 |
| 4 | C1-N2-C4-C5 -69°; N2-C4-C5-C6 -166°; C4-C5-C6-O7 60°; C5-C6-O7-H22 67°; N2-C4-C8-O9 -92° | 0.104 |
| 5 | C1-N2-C4-C5 -43°; N2-C4-C5-C6 -69°; C4-C5-C6-O7 78°; C5-C6-O7-H22 77°; N2-C4-C8-O9 -162°; hydrogen bond O10-H···N2 1.86 Å | 0.107 |

### C=CCN(C)C(=O)CO

| conformer | shape | ΔE (eV) |
| --- | --- | --- |
| 1 | C1-C2-C3-N4 -7°; C2-C3-N4-C5 -83°; C3-N4-C6-O7 -175°; N4-C6-C8-O9 -177°; C6-C8-O9-H20 -3°; hydrogen bond O9-H···O7 1.94 Å | 0.000 |
| 2 | C1-C2-C3-N4 116°; C2-C3-N4-C5 -77°; C3-N4-C6-O7 5°; N4-C6-C8-O9 -177°; C6-C8-O9-H20 -1°; hydrogen bond O9-H···O7 1.93 Å | 0.013 |
| 3 | C1-C2-C3-N4 10°; C2-C3-N4-C5 80°; C3-N4-C6-O7 3°; N4-C6-C8-O9 178°; C6-C8-O9-H20 2°; hydrogen bond O9-H···O7 1.93 Å | 0.027 |
| 4 | C1-C2-C3-N4 119°; C2-C3-N4-C5 -74°; C3-N4-C6-O7 -176°; N4-C6-C8-O9 -178°; C6-C8-O9-H20 -2°; hydrogen bond O9-H···O7 1.93 Å | 0.028 |
| 5 | C1-C2-C3-N4 126°; C2-C3-N4-C5 83°; C3-N4-C6-O7 174°; N4-C6-C8-O9 179°; C6-C8-O9-H20 2°; hydrogen bond O9-H···O7 1.94 Å | 0.049 |